Bonds broken and formed (computed, gas phase, 298.15 K, bond dissociation enthalpies in kJ/mol, ±2 kJ/mol)

C=CN(C)CCN + BrBr -> Br + CN(C=CBr)CCN: ΔH -38 kJ/mol
  broken: H-C in C=CN(C)CCN 473, Br-Br in BrBr 192
  formed: H-Br in Br 365, C-Br in CN(C=CBr)CCN 338